Calculated positions (Å), relaxed molecules. Atoms in the order of the SMILES, hydrogens last

| atom | x (Å) | y (Å) | z (Å) |
| --- | --- | --- | --- |
| C1 | 1.437 | -2.850 | 1.832 |
| C2 | 0.951 | -1.644 | 1.080 |
| C3 | -0.324 | -1.613 | 0.517 |
| C4 | -0.785 | -0.492 | -0.163 |
| C5 | 0.019 | 0.642 | -0.298 |
| C6 | -0.440 | 1.856 | -1.012 |
| C7 | -1.395 | 1.779 | -2.197 |
| C8 | -1.851 | 2.332 | -0.901 |
| F9 | -2.055 | 3.682 | -0.831 |
| C10 | 1.295 | 0.611 | 0.263 |
| C11 | 1.753 | -0.514 | 0.937 |
| H12 | 0.993 | -3.763 | 1.439 |
| H13 | 2.520 | -2.941 | 1.767 |
| H14 | 1.174 | -2.783 | 2.889 |
| H15 | -0.965 | -2.481 | 0.603 |
| H16 | -1.776 | -0.512 | -0.595 |
| H17 | 0.285 | 2.656 | -1.077 |
| H18 | -1.756 | 0.807 | -2.496 |
| H19 | -1.224 | 2.486 | -2.994 |
| H20 | -2.548 | 1.785 | -0.283 |
| H21 | 1.938 | 1.476 | 0.165 |
| H22 | 2.752 | -0.514 | 1.356 |

SMILES: Cc1ccc([C@H]2C[C@@H]2F)cc1

---

| atom | x (Å) | y (Å) | z (Å) |
| --- | --- | --- | --- |
| C1 | -1.900 | 1.467 | -2.076 |
| O2 | -0.974 | 2.481 | -1.721 |
| C3 | 0.046 | 2.093 | -0.934 |
| C4 | 0.288 | 0.861 | -0.457 |
| C5 | 1.422 | 0.620 | 0.413 |
| C6 | 1.765 | -0.570 | 0.930 |
| C7 | 1.021 | -1.851 | 0.647 |
| C8 | -0.265 | -1.904 | 1.430 |
| O9 | -1.363 | -1.686 | 0.987 |
| O10 | -0.051 | -2.198 | 2.728 |
| H11 | -2.655 | 1.948 | -2.686 |
| H12 | -1.407 | 0.679 | -2.647 |
| H13 | -2.358 | 1.032 | -1.187 |
| H14 | 0.692 | 2.929 | -0.700 |
| H15 | -0.380 | 0.041 | -0.676 |
| H16 | 2.029 | 1.482 | 0.669 |
| H17 | 2.611 | -0.628 | 1.601 |
| H18 | 0.760 | -1.930 | -0.406 |
| H19 | 1.634 | -2.706 | 0.924 |
| H20 | -0.914 | -2.160 | 3.160 |

SMILES: CO/C=C/C=C\CC(=O)O

---

| atom | x (Å) | y (Å) | z (Å) |
| --- | --- | --- | --- |
| C1 | -1.097 | 0.321 | -3.544 |
| C2 | -0.582 | -0.436 | -2.362 |
| O3 | -0.174 | -1.574 | -2.381 |
| O4 | -0.637 | 0.302 | -1.241 |
| C5 | -0.101 | -0.350 | -0.079 |
| O6 | -0.851 | -1.467 | 0.269 |
| C7 | -0.213 | 0.644 | 1.063 |
| O8 | -1.570 | 0.877 | 1.367 |
| C9 | 0.515 | 0.170 | 2.321 |
| C10 | 2.014 | 0.263 | 2.266 |
| F11 | 2.556 | -0.574 | 1.367 |
| F12 | 2.557 | -0.038 | 3.450 |
| F13 | 2.426 | 1.496 | 1.942 |
| H14 | -0.555 | 1.259 | -3.646 |
| H15 | -2.146 | 0.563 | -3.384 |
| H16 | -0.985 | -0.282 | -4.438 |
| H17 | 0.930 | -0.618 | -0.300 |
| H18 | -0.710 | -2.118 | -0.427 |
| H19 | 0.201 | 1.594 | 0.729 |
| H20 | -2.018 | 0.025 | 1.334 |
| H21 | 0.248 | -0.860 | 2.554 |
| H22 | 0.191 | 0.805 | 3.142 |

SMILES: CC(=O)O[C@H](O)[C@@H](O)CC(F)(F)F

---

| atom | x (Å) | y (Å) | z (Å) |
| --- | --- | --- | --- |
| C1 | -0.262 | 2.318 | 1.972 |
| O2 | -0.267 | 0.916 | 1.656 |
| C3 | 0.306 | 0.610 | 0.492 |
| O4 | 0.764 | 1.406 | -0.281 |
| C5 | 0.315 | -0.903 | 0.278 |
| C6 | 1.419 | -1.462 | 1.069 |
| N7 | 2.298 | -1.912 | 1.670 |
| C8 | 0.458 | -1.257 | -1.206 |
| Si9 | -1.091 | -0.900 | -2.209 |
| H10 | -0.770 | 2.400 | 2.924 |
| H11 | -0.788 | 2.875 | 1.202 |
| H12 | 0.760 | 2.677 | 2.045 |
| H13 | -0.609 | -1.301 | 0.701 |
| H14 | 0.693 | -2.317 | -1.298 |
| H15 | 1.300 | -0.700 | -1.616 |
| H16 | -0.804 | -1.066 | -3.645 |
| H17 | -1.574 | 0.469 | -1.946 |
| H18 | -2.147 | -1.852 | -1.807 |

SMILES: COC(=O)[C@H](C#N)C[SiH3]

---

| atom | x (Å) | y (Å) | z (Å) |
| --- | --- | --- | --- |
| C1 | 2.276 | -0.094 | 1.186 |
| C2 | 1.433 | 0.484 | 0.546 |
| C3 | 0.372 | 1.122 | -0.231 |
| C4 | -0.849 | 0.210 | -0.380 |
| N5 | -1.443 | -0.060 | 0.910 |
| C6 | -0.476 | -1.028 | -1.177 |
| O7 | -0.776 | -2.148 | -0.852 |
| H8 | 3.032 | -0.588 | 1.743 |
| H9 | 0.756 | 1.389 | -1.217 |
| H10 | 0.057 | 2.042 | 0.260 |
| H11 | -1.575 | 0.750 | -0.998 |
| H12 | -0.737 | -0.464 | 1.516 |
| H13 | -2.151 | -0.776 | 0.807 |
| H14 | 0.081 | -0.840 | -2.115 |

SMILES: C#CC[C@H](N)C=O

---

| atom | x (Å) | y (Å) | z (Å) |
| --- | --- | --- | --- |
| C1 | -1.358 | -1.448 | 0.161 |
| N2 | -1.740 | -0.085 | 0.524 |
| C3 | -3.076 | -0.069 | 1.097 |
| C4 | -0.750 | 0.543 | 1.336 |
| C5 | -0.725 | 0.418 | 2.720 |
| C6 | 0.290 | 1.031 | 3.444 |
| C7 | 1.249 | 1.748 | 2.746 |
| N8 | 1.231 | 1.899 | 1.420 |
| C9 | 0.250 | 1.319 | 0.721 |
| C10 | 0.258 | 1.558 | -0.765 |
| C11 | 0.902 | 0.438 | -1.549 |
| C12 | 0.255 | -0.122 | -2.649 |
| C13 | 0.842 | -1.158 | -3.368 |
| C14 | 2.088 | -1.649 | -2.992 |
| C15 | 2.743 | -1.092 | -1.897 |
| C16 | 2.155 | -0.056 | -1.182 |
| H17 | -2.048 | -1.823 | -0.592 |
| H18 | -1.387 | -2.121 | 1.030 |
| H19 | -0.355 | -1.457 | -0.255 |
| H20 | -3.335 | 0.944 | 1.399 |
| H21 | -3.188 | -0.737 | 1.962 |
| H22 | -3.783 | -0.395 | 0.335 |
| H23 | -1.486 | -0.156 | 3.229 |
| H24 | 0.338 | 0.951 | 4.520 |
| H25 | 2.061 | 2.237 | 3.268 |
| H26 | -0.766 | 1.690 | -1.113 |
| H27 | 0.812 | 2.482 | -0.930 |
| H28 | -0.722 | 0.247 | -2.931 |
| H29 | 0.326 | -1.585 | -4.216 |
| H30 | 2.544 | -2.458 | -3.546 |
| H31 | 3.712 | -1.467 | -1.599 |
| H32 | 2.662 | 0.374 | -0.328 |

SMILES: CN(C)c1cccnc1Cc1ccccc1

---

| atom | x (Å) | y (Å) | z (Å) |
| --- | --- | --- | --- |
| N1 | 0.255 | 1.831 | 1.878 |
| N2 | -0.148 | 0.593 | 1.427 |
| C3 | 0.173 | 0.279 | 0.235 |
| C4 | -0.300 | -0.992 | -0.332 |
| C5 | -0.497 | -1.137 | -1.775 |
| O6 | 0.654 | -1.693 | -1.143 |
| H7 | 0.344 | 1.804 | 2.881 |
| H8 | 1.111 | 2.162 | 1.446 |
| H9 | 0.797 | 0.916 | -0.398 |
| H10 | -0.873 | -1.613 | 0.344 |
| H11 | -1.216 | -1.860 | -2.140 |
| H12 | -0.299 | -0.291 | -2.422 |

SMILES: N/N=C/[C@H]1CO1

---

| atom | x (Å) | y (Å) | z (Å) |
| --- | --- | --- | --- |
| N1 | -0.351 | 0.590 | 3.264 |
| C2 | -0.116 | 0.372 | 1.901 |
| C3 | -0.323 | 1.390 | 0.971 |
| C4 | -0.029 | 1.189 | -0.370 |
| C5 | 0.482 | -0.024 | -0.828 |
| C6 | 0.760 | -0.248 | -2.283 |
| P7 | -0.664 | -0.913 | -3.279 |
| C8 | 0.692 | -1.034 | 0.109 |
| C9 | 0.401 | -0.844 | 1.454 |
| H10 | -1.046 | 1.293 | 3.449 |
| H11 | -0.546 | -0.251 | 3.782 |
| H12 | -0.709 | 2.346 | 1.302 |
| H13 | -0.200 | 1.995 | -1.074 |
| H14 | 1.583 | -0.951 | -2.417 |
| H15 | 1.064 | 0.682 | -2.767 |
| H16 | -1.027 | -1.942 | -2.381 |
| H17 | -1.644 | -0.024 | -2.781 |
| H18 | 1.092 | -1.987 | -0.215 |
| H19 | 0.582 | -1.641 | 2.163 |

SMILES: Nc1ccc(CP)cc1